Calculated effects of one substituent (isolated molecules, 298.15 K, ±0.6 kcal/mol)

**Bond dissociation enthalpy**

{"substituent": "isopropyl", "molecule": "CC(C)CCCC(C)(C)C", "product": "CC(C)[CH]CCC(C)(C)C + [H]", "bond_dissociation_enthalpy_kcal_per_mol": 99.1}
{"substituent": "chloro", "molecule": "CC(C)(C)CCCCl", "product": "CC(C)(C)CC[CH]Cl + [H]", "bond_dissociation_enthalpy_kcal_per_mol": 97.6}
{"substituent": "aminomethyl", "molecule": "CC(C)(C)CCCCN", "product": "CC(C)(C)CC[CH]CN + [H]", "bond_dissociation_enthalpy_kcal_per_mol": 99.2}
{"substituent": "ethynyl", "molecule": "C#CCCCC(C)(C)C", "product": "C#C[CH]CCC(C)(C)C + [H]", "bond_dissociation_enthalpy_kcal_per_mol": 89.2}
{"substituent": "formyl", "molecule": "CC(C)(C)CCCC=O", "product": "CC(C)(C)CC[CH]C=O + [H]", "bond_dissociation_enthalpy_kcal_per_mol": 90.4}
{"substituent": "benzyl", "molecule": "CC(C)(C)CCCCc1ccccc1", "product": "CC(C)(C)CC[CH]Cc1ccccc1 + [H]", "bond_dissociation_enthalpy_kcal_per_mol": 98.9}
{"substituent": "methyl", "molecule": "CCCCC(C)(C)C", "product": "C[CH]CCC(C)(C)C + [H]", "bond_dissociation_enthalpy_kcal_per_mol": 98.7}
{"substituent": "tert-butyl", "molecule": "CC(C)(C)CCCC(C)(C)C", "product": "CC(C)(C)[CH]CCC(C)(C)C + [H]", "bond_dissociation_enthalpy_kcal_per_mol": 99.4}

{"substituent": "methylsulfonyl", "molecule": "CS(=O)(=O)c1nc2ccc(O)cc2[nH]1", "product": "CS(=O)(=O)c1nc2c[c]c(O)cc2[nH]1 + [H]", "bond_dissociation_enthalpy_kcal_per_mol": 113.7}
{"substituent": "benzyl", "molecule": "Oc1ccc2nc(Cc3ccccc3)[nH]c2c1", "product": "Oc1[c]cc2nc(Cc3ccccc3)[nH]c2c1 + [H]", "bond_dissociation_enthalpy_kcal_per_mol": 113.5}
{"substituent": "nitro", "molecule": "O=[N+]([O-])c1nc2ccc(O)cc2[nH]1", "product": "O=[N+]([O-])c1nc2c[c]c(O)cc2[nH]1 + [H]", "bond_dissociation_enthalpy_kcal_per_mol": 113.8}
{"substituent": "mercapto", "molecule": "Oc1ccc2nc(S)[nH]c2c1", "product": "Oc1[c]cc2nc(S)[nH]c2c1 + [H]", "bond_dissociation_enthalpy_kcal_per_mol": 113.6}
{"substituent": "ethynyl", "molecule": "C#Cc1nc2ccc(O)cc2[nH]1", "product": "C#Cc1nc2c[c]c(O)cc2[nH]1 + [H]", "bond_dissociation_enthalpy_kcal_per_mol": 113.6}
{"substituent": "carbamoyl", "molecule": "NC(=O)c1nc2ccc(O)cc2[nH]1", "product": "NC(=O)c1nc2c[c]c(O)cc2[nH]1 + [H]", "bond_dissociation_enthalpy_kcal_per_mol": 113.6}
{"substituent": "methoxy", "molecule": "COc1nc2ccc(O)cc2[nH]1", "product": "COc1nc2c[c]c(O)cc2[nH]1 + [H]", "bond_dissociation_enthalpy_kcal_per_mol": 113.6}
{"substituent": "trifluoromethyl", "molecule": "Oc1ccc2nc(C(F)(F)F)[nH]c2c1", "product": "Oc1[c]cc2nc(C(F)(F)F)[nH]c2c1 + [H]", "bond_dissociation_enthalpy_kcal_per_mol": 113.7}

**Imine formation with methylamine with CN**

{"substituent": "trifluoromethoxy", "molecule": "O=C1CCC1OC(F)(F)F", "product": "CN=C1CCC1OC(F)(F)F + O", "reaction_enthalpy_kcal_per_mol": -2.5}
{"substituent": "ethynyl", "molecule": "C#CC1CCC1=O", "product": "C#CC1CCC1=NC + O", "reaction_enthalpy_kcal_per_mol": -1.2}
{"substituent": "4-cyanophenyl", "molecule": "N#Cc1ccc(C2CCC2=O)cc1", "product": "CN=C1CCC1c1ccc(C#N)cc1 + O", "reaction_enthalpy_kcal_per_mol": -1.5}
{"substituent": "fluoro", "molecule": "O=C1CCC1F", "product": "CN=C1CCC1F + O", "reaction_enthalpy_kcal_per_mol": -2.6}
{"substituent": "2-hydroxyethyl", "molecule": "O=C1CCC1CCO", "product": "CN=C1CCC1CCO + O", "reaction_enthalpy_kcal_per_mol": -2.8}
{"substituent": "propargyl", "molecule": "C#CCC1CCC1=O", "product": "C#CCC1CCC1=NC + O", "reaction_enthalpy_kcal_per_mol": -1.4}
{"substituent": "carboxy", "molecule": "O=C(O)C1CCC1=O", "product": "CN=C1CCC1C(=O)O + O", "reaction_enthalpy_kcal_per_mol": -3.0}
{"substituent": "chloro", "molecule": "O=C1CCC1Cl", "product": "CN=C1CCC1Cl + O", "reaction_enthalpy_kcal_per_mol": -1.6}